Distorted molecules, calculated positions (Å) and forces (eV/Å, ±0.009). Atoms in the order of the SMILES, hydrogens last

## c1coc(-c2ncccc2-c2cccs2)c1

Energy above the relaxed shape: 1.173 eV

{"atoms": ["C", "C", "O", "C", "C", "N", "C", "C", "C", "C", "C", "C", "C", "C", "S", "C", "H", "H", "H", "H", "H", "H", "H", "H", "H"],
 "positions": [[-2.191, -1.186, -2.58], [-2.303, 0.072, -2.086], [-1.434, 0.233, -0.718], [-0.988, -0.998, -0.71], [-0.163, -1.161, 0.486], [-0.148, -2.413, 0.968], [0.519, -2.654, 2.092], [1.183, -1.67, 2.813], [1.207, -0.387, 2.291], [0.553, -0.108, 1.09], [0.697, 1.222, 0.483], [1.098, 1.537, -0.788], [1.175, 2.936, -1.013], [0.83, 3.663, 0.091], [0.41, 2.649, 1.403], [-1.338, -1.89, -1.678], [-2.66, -1.563, -3.471], [-2.837, 0.949, -2.403], [0.51, -3.68, 2.437], [1.686, -1.909, 3.738], [1.758, 0.401, 2.786], [1.324, 0.786, -1.531], [1.477, 3.383, -1.948], [0.8, 4.733, 0.202], [-1.023, -2.916, -1.722]],
 "forces": [[0.41, 1.096, 1.192], [0.809, 0.945, 1.697], [-4.106, -0.275, -5.868], [1.742, -1.039, 1.985], [0.51, -1.146, 0.16], [0.136, -0.038, 0.131], [-0.026, -0.06, 0.069], [-0.01, 0.02, -0.005], [-0.012, -0.041, -0.014], [-0.013, 0.003, -0.029], [0.173, 0.077, 0.039], [0.09, 0.042, 0.056], [0.009, -0.033, -0.044], [-0.009, 0.015, 0.018], [0.011, -0.011, -0.004], [0.173, 0.125, 0.265], [-0.061, 0.114, -0.038], [0.15, 0.14, 0.298], [0.0, 0.006, 0.009], [0.004, 0.0, -0.011], [0.002, 0.013, 0.002], [-0.008, 0.008, 0.004], [-0.005, -0.004, 0.017], [-0.003, 0.012, 0.003], [0.032, 0.033, 0.068]]}

## CSc1ccc(N[N+](=O)[O-])o1

Energy above the relaxed shape: 0.222 eV

{"atoms": ["C", "S", "C", "C", "C", "C", "N", "N", "O", "O", "O", "H", "H", "H", "H", "H", "H"],
 "positions": [[-2.22, 0.582, -2.027], [-2.793, 0.258, -0.325], [-1.219, 0.304, 0.455], [-0.76, 1.131, 1.454], [0.577, 0.641, 1.767], [0.789, -0.396, 0.976], [1.846, -1.283, 0.883], [2.636, -1.105, -0.324], [3.339, -2.074, -0.601], [2.634, -0.021, -0.821], [-0.292, -0.659, 0.22], [-1.743, 1.544, -2.085], [-3.079, 0.531, -2.661], [-1.487, -0.188, -2.361], [-1.266, 2.019, 1.862], [1.223, 1.034, 2.507], [1.727, -2.282, 0.984]],
 "forces": [[0.877, -0.981, 0.177], [0.911, -0.068, -0.214], [-0.401, 0.599, 1.05], [0.421, 0.123, -0.228], [-1.426, 1.683, 0.749], [-0.02, -1.51, -0.075], [0.913, 0.298, -0.92], [0.836, -1.385, 1.297], [-0.688, 0.62, -0.066], [-0.189, 0.61, -0.572], [-0.675, -0.478, -1.31], [0.006, 0.416, 0.006], [-0.508, 0.07, -0.353], [-0.627, 0.462, 0.389], [0.373, -0.782, -0.325], [0.519, 0.202, 0.347], [-0.32, 0.121, 0.049]]}

## C=C[C@H](S)OC/C=C/Cc1ccccc1

Energy above the relaxed shape: 8.237 eV

{"atoms": ["C", "C", "C", "S", "O", "C", "C", "C", "C", "C", "C", "C", "C", "C", "C", "H", "H", "H", "H", "H", "H", "H", "H", "H", "H", "H", "H", "H", "H", "H", "H"],
 "positions": [[1.855, 2.92, 3.179], [1.993, 1.851, 2.386], [1.603, 1.659, 1.084], [3.068, 1.018, 0.016], [1.21, 2.763, 0.508], [0.482, 2.637, -0.841], [-0.68, 1.74, -0.899], [-0.794, 0.754, -1.449], [-2.121, -0.298, -1.464], [-1.582, -1.631, -0.926], [-1.684, -2.726, -1.783], [-1.092, -3.987, -1.382], [-0.676, -4.132, 0.032], [-0.857, -3.037, 0.869], [-1.327, -1.668, 0.299], [1.537, 3.727, 2.635], [2.138, 2.867, 4.226], [2.268, 0.757, 2.929], [0.973, 0.682, 0.704], [3.866, 1.897, 0.489], [1.258, 2.422, -1.503], [0.277, 3.674, -1.116], [-1.484, 2.11, -0.139], [0.065, 0.322, -2.138], [-2.819, 0.006, -0.954], [-2.411, -0.423, -2.638], [-1.852, -2.622, -2.924], [-1.023, -4.817, -2.2], [-0.517, -4.955, 0.282], [-0.561, -2.97, 1.804], [-1.292, -0.931, 1.014]],
 "forces": [[0.967, -2.211, -0.141], [1.089, -4.491, 6.474], [-0.466, -4.549, -5.782], [-0.46, -1.405, -0.164], [-3.4, 2.993, -2.557], [1.425, 1.729, 1.603], [0.144, 17.288, 12.204], [-2.572, -19.504, -11.486], [9.872, -2.089, -8.059], [-3.904, 2.595, -7.303], [2.741, -3.387, -1.88], [-0.975, 1.172, -0.202], [-4.327, 13.14, -5.891], [-1.582, 2.415, -5.92], [3.565, -6.73, 7.207], [-0.788, 2.557, -0.357], [-0.182, 0.364, -0.364], [-0.413, 3.104, -1.482], [0.632, 2.154, 2.035], [1.341, 1.251, 0.526], [1.218, -1.202, -1.2], [-0.515, -0.071, 0.651], [1.011, -0.574, -1.439], [-1.729, 0.817, 1.34], [-7.241, 3.523, 5.162], [0.518, 0.422, 2.921], [-0.121, 0.116, 2.207], [-0.071, 1.436, 2.013], [3.224, -12.467, 4.392], [1.182, -0.373, 4.461], [-0.183, 1.974, 1.032]]}

## C=C/C=C(/O)Cc1ccc(N)cc1

Energy above the relaxed shape: 2.854 eV

{"atoms": ["C", "C", "C", "C", "O", "C", "C", "C", "C", "C", "N", "C", "C", "H", "H", "H", "H", "H", "H", "H", "H", "H", "H", "H", "H", "H"],
 "positions": [[-2.77, 0.623, 3.974], [-2.031, 0.074, 2.999], [-0.609, 0.301, 2.849], [0.171, -0.219, 1.888], [1.511, 0.051, 1.929], [-0.258, -1.114, 0.761], [0.242, -0.606, -0.571], [1.155, -1.33, -1.332], [1.629, -0.846, -2.548], [1.196, 0.386, -3.032], [1.709, 0.909, -4.22], [0.387, 0.834, -2.161], [-0.179, 0.634, -1.059], [-2.325, 1.275, 4.714], [-3.83, 0.431, 4.049], [-2.524, -0.576, 2.287], [-0.126, 0.935, 3.582], [1.882, -0.123, 1.058], [0.146, -2.114, 0.935], [-1.342, -1.2, 0.748], [1.498, -2.294, -0.977], [2.34, -1.428, -3.121], [1.11, 1.58, -4.672], [2.041, 0.216, -4.87], [-0.049, 2.09, -2.625], [-0.874, 1.224, -0.476]],
 "forces": [[0.032, -0.012, -0.025], [-0.015, 0.033, 0.046], [-0.014, 0.0, 0.001], [-0.015, 0.013, -0.013], [0.002, 0.001, -0.002], [0.091, -0.165, 0.026], [-0.321, -0.815, 1.3], [0.074, -0.194, 0.091], [0.942, -1.05, -0.515], [4.557, -4.808, -2.859], [-0.472, 0.485, 0.405], [-4.2, 13.228, -5.709], [-1.839, -3.715, 6.473], [-0.006, -0.009, -0.009], [0.002, 0.0, 0.002], [-0.01, -0.009, -0.014], [0.003, -0.003, -0.002], [0.019, -0.01, 0.001], [-0.011, -0.025, 0.045], [-0.014, 0.006, -0.008], [-0.018, 0.043, -0.016], [0.078, -0.192, 0.069], [-0.063, 0.081, 0.062], [-0.056, -0.082, 0.115], [1.103, -3.05, 1.009], [0.152, 0.25, -0.477]]}

## N#C/C=C/C=C\C=C/CO

Energy above the relaxed shape: 0.274 eV

{"atoms": ["N", "C", "C", "C", "C", "C", "C", "C", "C", "O", "H", "H", "H", "H", "H", "H", "H", "H", "H"],
 "positions": [[-1.434, -5.331, 0.799], [-1.692, -4.204, 0.701], [-2.021, -2.823, 0.58], [-1.074, -1.879, 0.416], [-1.397, -0.478, 0.285], [-0.507, 0.525, 0.103], [0.961, 0.29, 0.002], [1.816, 1.368, -0.177], [1.517, 2.826, -0.316], [2.027, 3.339, -1.54], [-3.07, -2.565, 0.623], [-0.039, -2.189, 0.379], [-2.448, -0.224, 0.337], [-0.908, 1.526, 0.026], [1.326, -0.635, 0.06], [2.865, 1.113, -0.258], [2.029, 3.384, 0.466], [0.45, 3.034, -0.223], [1.628, 2.84, -2.257]],
 "forces": [[-0.013, 0.046, -0.002], [0.01, -0.059, 0.007], [0.025, 0.004, -0.004], [-0.045, 0.027, -0.002], [-0.128, 0.148, -0.005], [0.927, -1.082, 0.037], [-1.787, 6.43, -0.486], [-0.529, -2.009, 0.256], [-0.21, -0.141, -0.016], [-0.013, -0.035, 0.008], [-0.001, 0.0, 0.001], [0.012, -0.02, 0.001], [-0.034, -0.025, 0.008], [0.238, 0.01, -0.021], [1.388, -3.427, 0.208], [0.128, 0.128, -0.024], [0.018, -0.027, 0.009], [-0.003, 0.021, -0.004], [0.017, 0.011, 0.027]]}

## C[Si](C)(C)[C@H]1C=C1C(N)=O

Energy above the relaxed shape: 9.267 eV

{"atoms": ["C", "Si", "C", "C", "C", "C", "C", "C", "N", "O", "H", "H", "H", "H", "H", "H", "H", "H", "H", "H", "H", "H", "H"],
 "positions": [[-1.837, -0.992, 0.202], [0.081, -0.831, -0.447], [0.504, -2.775, -0.703], [-0.233, -0.207, -1.91], [1.024, -0.023, 0.927], [2.191, 0.772, 0.423], [1.035, 1.423, 0.647], [0.377, 2.741, 1.082], [-0.924, 2.542, 1.582], [0.928, 3.577, 0.69], [-2.234, -0.157, 0.241], [-1.856, -1.538, 1.041], [-2.624, -1.668, -0.376], [0.108, -3.371, -1.386], [0.753, -3.186, 0.26], [1.71, -2.636, -0.992], [-0.739, 1.09, -1.848], [0.831, 0.259, -2.387], [-0.717, -0.469, -2.715], [1.097, -0.58, 1.825], [2.998, 0.754, 0.07], [-1.364, 1.839, 1.817], [-1.286, 3.617, 1.731]],
 "forces": [[3.401, -7.569, -4.463], [-3.233, -7.181, 6.383], [6.206, 5.399, 2.723], [3.948, 11.268, -4.095], [-0.5, -2.057, -2.818], [-13.475, 2.519, 4.816], [2.048, -0.395, 2.244], [-7.09, -16.166, 2.574], [5.931, 15.174, -2.791], [6.591, 14.991, -4.075], [-3.827, 8.083, 0.908], [0.076, -1.36, 3.844], [1.956, 1.322, 0.134], [-2.049, -2.445, -2.746], [-0.802, -0.66, 0.502], [-2.616, -0.431, -0.005], [1.248, -3.633, 0.374], [-2.203, -1.352, 0.92], [-2.673, -2.37, -3.737], [-0.018, 0.062, 1.298], [11.748, -0.279, -4.783], [-4.995, -8.799, 2.903], [0.33, -4.117, -0.11]]}

## O=C(O)/C=N\C(=O)CC(F)(F)F

Energy above the relaxed shape: 6.050 eV

{"atoms": ["O", "C", "O", "C", "N", "C", "O", "C", "C", "F", "F", "F", "H", "H", "H", "H"],
 "positions": [[1.703, -0.856, -0.188], [1.576, -1.528, 0.559], [2.369, -2.65, 0.861], [0.224, -1.672, 1.199], [-0.736, -0.847, 1.171], [-0.556, 0.419, 0.773], [-0.007, 1.285, 1.487], [-0.959, 0.732, -0.811], [-0.952, 2.2, -0.9], [0.302, 2.413, -1.276], [-1.944, 2.788, -0.308], [-1.445, 2.484, -2.548], [3.231, -2.354, 0.713], [0.021, -2.673, 1.723], [-2.078, 0.417, -0.861], [-0.425, 0.162, -1.569]],
 "forces": [[5.309, 19.602, -20.977], [-5.026, -19.242, 19.216], [-2.139, 0.474, 1.006], [-1.408, -3.047, 2.646], [0.223, -1.199, 0.519], [2.369, 3.467, -1.842], [-1.812, -1.766, -1.614], [-4.003, -1.748, 3.686], [-1.024, -2.988, -7.994], [0.379, 3.261, 2.673], [2.272, 1.345, 0.821], [0.048, -0.686, 3.092], [2.362, 0.262, -0.599], [0.287, 1.415, -0.961], [1.816, 0.345, -0.047], [0.35, 0.505, 0.375]]}

## C=C(C)C[SiH2]S

Energy above the relaxed shape: 0.856 eV

{"atoms": ["C", "C", "C", "C", "Si", "S", "H", "H", "H", "H", "H", "H", "H", "H", "H", "H"],
 "positions": [[1.346, -1.199, 0.4], [0.389, -0.355, 0.647], [-0.873, -0.931, 1.3], [0.349, 1.125, 0.301], [-0.631, 1.343, -1.307], [0.43, 0.32, -2.937], [1.379, -2.209, 0.724], [2.219, -0.782, 0.05], [-0.777, -1.937, 1.641], [-1.812, -0.828, 0.691], [-1.129, -0.333, 2.247], [1.25, 1.468, 0.125], [-0.296, 1.646, 1.056], [-0.577, 2.735, -1.687], [-1.954, 0.821, -1.281], [0.599, -0.827, -2.119]],
 "forces": [[0.944, -0.299, 0.193], [-3.357, 0.445, 1.06], [-1.26, 2.33, 0.898], [-5.682, -2.9, 0.746], [1.861, -0.583, -0.811], [-0.178, -0.9, 1.594], [-0.323, -0.672, 0.071], [2.092, 0.458, -1.047], [0.26, -0.741, -0.14], [0.984, -0.168, 0.246], [0.453, -0.625, -1.185], [4.489, 2.185, -0.435], [1.091, -0.127, -0.37], [-0.206, 0.588, -0.138], [-1.001, -0.239, 0.282], [-0.167, 1.246, -0.962]]}